Calculated positions (Å) and forces (kcal/mol/Å, ±0.2), one bond to hydrogen stretched or pressed. Atoms in the order of the SMILES, hydrogens last

molecule	bond	relaxed length (Å)	length (Å)	force on H, away from its neighbour (kcal/mol/Å)	energy above the relaxed shape (kcal/mol)
Nc1ccc(/C(CCC(=O)O)=N\O)cc1	C8–H22	1.088	1.413	-106.4	23.4
C=C[C@@H](OC/C=C/C1CCC1)S(C)(=O)=O	C13–H32	1.085	1.412	-108.3	23.8

## Nc1ccc(/C(CCC(=O)O)=N\O)cc1

{"atoms": ["N", "C", "C", "C", "C", "C", "C", "C", "C", "O", "O", "N", "O", "C", "C", "H", "H", "H", "H", "H", "H", "H", "H", "H", "H", "H", "H"],
 "positions": [[-1.653, 2.28, -3.765], [-1.308, 1.601, -2.597], [0.023, 1.278, -2.326], [0.353, 0.549, -1.195], [-0.631, 0.137, -0.294], [-0.245, -0.645, 0.899], [0.623, -1.867, 0.708], [1.486, -2.195, 1.911], [2.534, -1.14, 2.127], [2.863, -0.305, 1.324], [3.114, -1.244, 3.338], [-0.592, -0.397, 2.107], [-1.405, 0.743, 2.218], [-1.961, 0.468, -0.563], [-2.297, 1.18, -1.704], [-0.915, 2.846, -4.15], [-2.517, 2.792, -3.709], [0.8, 1.603, -3.005], [1.391, 0.324, -0.989], [-0.026, -2.713, 0.473], [1.257, -1.709, -0.163], [0.721, -2.318, 3.093], [2.01, -3.141, 1.763], [3.782, -0.55, 3.379], [-1.516, 0.809, 3.169], [-2.734, 0.167, 0.126], [-3.333, 1.416, -1.906]],
 "forces": [[0.5, 0.2, -0.2], [-0.2, 0.3, 0.0], [-0.2, 0.5, -0.4], [-0.2, -0.5, 0.6], [0.0, -0.2, -0.2], [-0.8, 0.6, 0.6], [-3.7, -0.7, 6.6], [-47.5, -8.3, 70.3], [-3.4, -0.3, 8.6], [-1.0, -0.7, -1.4], [0.3, -0.2, -0.1], [-0.7, 1.1, -0.2], [-0.4, 0.1, -1.2], [0.6, 0.5, -0.7], [0.6, -0.5, 0.6], [-0.4, -0.4, 0.3], [0.1, -0.2, 0.0], [0.1, 0.0, -0.1], [0.1, 0.1, -0.1], [0.4, 0.1, -0.1], [1.2, -0.1, 0.6], [58.1, 9.0, -88.7], [-3.7, -0.9, 5.1], [0.8, 0.4, -0.4], [0.2, 0.0, 0.5], [-0.3, -0.1, 0.2], [-0.5, 0.1, -0.1]]}

## C=C[C@@H](OC/C=C/C1CCC1)S(C)(=O)=O

{"atoms": ["C", "C", "C", "O", "C", "C", "C", "C", "C", "C", "C", "S", "C", "O", "O", "H", "H", "H", "H", "H", "H", "H", "H", "H", "H", "H", "H", "H", "H", "H", "H", "H", "H"],
 "positions": [[-1.72, 1.595, 3.076], [-2.757, 1.079, 2.42], [-2.639, 0.457, 1.065], [-1.327, 0.466, 0.607], [-1.192, 0.547, -0.822], [0.251, 0.743, -1.129], [0.946, -0.09, -1.903], [2.381, 0.074, -2.26], [3.259, 1.122, -1.543], [4.432, 0.12, -1.628], [3.394, -1.009, -1.8], [-3.266, -1.253, 1.119], [-2.119, -2.069, 2.184], [-4.557, -1.221, 1.745], [-3.123, -1.811, -0.197], [-0.731, 1.591, 2.645], [-1.853, 2.034, 4.054], [-3.75, 1.074, 2.845], [-3.334, 0.932, 0.359], [-1.785, 1.399, -1.171], [-1.574, -0.362, -1.286], [0.723, 1.619, -0.7], [0.443, -0.961, -2.314], [2.479, 0.199, -3.342], [3.375, 2.099, -2.007], [2.937, 1.248, -0.509], [5.008, 0.265, -2.54], [5.111, 0.062, -0.782], [3.622, -1.821, -2.486], [3.097, -1.421, -0.836], [-2.421, -3.113, 2.186], [-0.823, -1.918, 1.644], [-2.191, -1.642, 3.179]],
 "forces": [[-0.6, 0.0, 0.5], [0.8, 0.0, -0.3], [0.2, -0.4, 0.5], [-0.8, 1.3, -0.5], [0.6, -0.1, -0.4], [-1.0, -0.2, 0.2], [0.6, 0.1, -0.2], [0.3, 0.0, 0.5], [0.1, -0.1, -0.5], [-0.7, 0.3, 0.1], [0.2, -0.3, -0.5], [8.4, 0.7, -4.7], [82.3, 9.5, -35.5], [-0.2, -1.0, 1.7], [-1.6, 0.2, 0.4], [0.4, 0.0, -0.3], [0.0, 0.0, -0.3], [-0.5, 0.0, 0.3], [0.2, 0.1, -0.2], [-0.1, 0.2, 0.1], [-0.1, 0.0, 0.0], [0.2, 0.2, 0.1], [-0.1, 0.0, 0.0], [-0.1, -0.1, 0.0], [0.0, -0.2, 0.1], [0.1, 0.0, 0.1], [0.1, 0.1, -0.1], [0.2, -0.1, 0.2], [-0.3, 0.1, 0.1], [-0.1, 0.2, 0.1], [5.2, -0.8, -2.2], [-99.5, -11.0, 41.4], [5.5, 1.3, -0.7]]}